Calculated isomers (gas phase, 298.15 K, machine-learned potential, ±0.01 eV)

**C8H6F3NO2**

isomer	relative enthalpy (eV)
C=C/C=C(\CC#N)C(=O)OC(F)(F)F	0.000
C=C/C=C(/CC#N)C(=O)OC(F)(F)F	0.035

**C14H18FN**

isomer	relative enthalpy (eV)
C=C[C@@H](N/C=C\C(C)C)c1ccc(F)cc1	0.000
C=C[C@@H](N/C=C/C(C)C)c1ccc(F)cc1	0.016

**C10H9NO2**

isomer	relative enthalpy (eV)
C=C[C@@H](C#N)O/C=C/c1ccco1	0.000
C=C[C@@H](C#N)O/C=C\c1ccco1	0.007

**C7H12O3**

isomer	relative enthalpy (eV)
OCC[C@@H](O)/C=C/[C@H]1CO1	0.000
OCC[C@@H](O)/C=C/[C@@H]1CO1	0.033
OCC[C@@H](O)/C=C\[C@H]1CO1	0.075
OCC[C@@H](O)/C=C\[C@@H]1CO1	0.079